Computed effects of one substituent (gas phase, 298.15 K, machine-learned potential, ±1.9 kJ/mol)

Bond dissociation enthalpy:

substituent    molecule                        product                                bond dissociation enthalpy (kJ/mol)
isopropyl      CC(C)C(C=O)CS                   CC(C)[CH]CS + [CH]=O                   339
4-nitrophenyl  O=CC(CS)c1ccc([N+](=O)[O-])cc1  [CH]=O + O=[N+]([O-])c1ccc([CH]CS)cc1  288
aminomethyl    NCC(C=O)CS                      NC[CH]CS + [CH]=O                      341
H              O=CCCS                          [CH]=O + [CH2]CS                       349
propynyl       CC#CC(C=O)CS                    CC#C[CH]CS + [CH]=O                    294
2-thienyl      O=CC(CS)c1cccs1                 [CH]=O + SC[CH]c1cccs1                 281
dimethylamino  CN(C)C(C=O)CS                   CN(C)[CH]CS + [CH]=O                   303

substituent                molecule                             product                                   bond dissociation enthalpy (kJ/mol)
bromo                      COS(=O)(=O)OCBr                      CO[S](=O)=O + [O]CBr                      336
propynyl                   CC#CCOS(=O)(=O)OC                    CC#CC[O] + CO[S](=O)=O                    353
chloro                     COS(=O)(=O)OCCl                      CO[S](=O)=O + [O]CCl                      337
hydroxymethyl              COS(=O)(=O)OCCO                      CO[S](=O)=O + [O]CCO                      356
trimethylsilyl             COS(=O)(=O)OC[Si](C)(C)C             CO[S](=O)=O + C[Si](C)(C)C[O]             322
cyclopropyl                COS(=O)(=O)OCC1CC1                   CO[S](=O)=O + [O]CC1CC1                   356
tert-butyl                 COS(=O)(=O)OCC(C)(C)C                CO[S](=O)=O + CC(C)(C)C[O]                356
nitro                      COS(=O)(=O)OC[N+](=O)[O-]            CO[S](=O)=O + [O]C[N+](=O)[O-]            342
methoxymethyl              COCCOS(=O)(=O)OC                     COCC[O] + CO[S](=O)=O                     355
dimethylphosphino          COS(=O)(=O)OCP(C)C                   CO[S](=O)=O + CP(C)C[O]                   326
methoxy                    COCOS(=O)(=O)OC                      COC[O] + CO[S](=O)=O                      342
H                          COS(=O)(=O)OC (dimethyl sulfate)     C[O] + CO[S](=O)=O                        355
dimethylamino              COS(=O)(=O)OCN(C)C                   CO[S](=O)=O + CN(C)C[O]                   361
carboxymethyl              COS(=O)(=O)OCCC(=O)O                 CO[S](=O)=O + [O]CCC(=O)O                 363
2-thienyl                  COS(=O)(=O)OCc1cccs1                 CO[S](=O)=O + [O]Cc1cccs1                 362
4-(trifluoromethyl)phenyl  COS(=O)(=O)OCc1ccc(C(F)(F)F)cc1      CO[S](=O)=O + [O]Cc1ccc(C(F)(F)F)cc1      356
4-fluorophenyl             COS(=O)(=O)OCc1ccc(F)cc1             CO[S](=O)=O + [O]Cc1ccc(F)cc1             359
phenoxy                    COS(=O)(=O)OCOc1ccccc1               CO[S](=O)=O + [O]COc1ccccc1               348
4-nitrophenyl              COS(=O)(=O)OCc1ccc([N+](=O)[O-])cc1  CO[S](=O)=O + [O]Cc1ccc([N+](=O)[O-])cc1  354
4-methylphenyl             COS(=O)(=O)OCc1ccc(C)cc1             CO[S](=O)=O + Cc1ccc(C[O])cc1             360
methyl                     CCOS(=O)(=O)OC                       CC[O] + CO[S](=O)=O                       356
2-furyl                    COS(=O)(=O)OCc1ccco1                 CO[S](=O)=O + [O]Cc1ccco1                 358
mercapto                   COS(=O)(=O)OCS                       CO[S](=O)=O + [O]CS                       343
formyl                     COS(=O)(=O)OCC=O                     CO[S](=O)=O + [O]CC=O                     349
trifluoromethoxy           COS(=O)(=O)OCOC(F)(F)F               CO[S](=O)=O + [O]COC(F)(F)F               333
propargyl                  C#CCCOS(=O)(=O)OC                    C#CCC[O] + CO[S](=O)=O                    355
fluoromethyl               COS(=O)(=O)OCCF                      CO[S](=O)=O + [O]CCF                      358
silyl                      COS(=O)(=O)OC[SiH3]                  CO[S](=O)=O + [O]C[SiH3]                  325
2-oxopropyl                COS(=O)(=O)OCCC(C)=O                 CO[S](=O)=O + CC(=O)CC[O]                 365
4-aminophenyl              COS(=O)(=O)OCc1ccc(N)cc1             CO[S](=O)=O + Nc1ccc(C[O])cc1             363
4-pyridyl                  COS(=O)(=O)OCc1ccncc1                CO[S](=O)=O + [O]Cc1ccncc1                354
methoxycarbonyl            COC(=O)COS(=O)(=O)OC                 COC(=O)C[O] + CO[S](=O)=O                 360
carboxy                    COS(=O)(=O)OCC(=O)O                  CO[S](=O)=O + [O]CC(=O)O                  356
isopropyl                  COS(=O)(=O)OCC(C)C                   CO[S](=O)=O + CC(C)C[O]                   358
cyano                      COS(=O)(=O)OCC#N                     CO[S](=O)=O + N#CC[O]                     352
oxiranyl                   COS(=O)(=O)OCC1CO1                   CO[S](=O)=O + [O]CC1CO1                   358
isopropenyl                C=C(C)COS(=O)(=O)OC                  C=C(C)C[O] + CO[S](=O)=O                  356
cyclobutyl                 COS(=O)(=O)OCC1CCC1                  CO[S](=O)=O + [O]CC1CCC1                  356
4-methoxyphenyl            COc1ccc(COS(=O)(=O)OC)cc1            COc1ccc(C[O])cc1 + CO[S](=O)=O            362
carbamoyl                  COS(=O)(=O)OCC(N)=O                  CO[S](=O)=O + NC(=O)C[O]                  345

Loss of water:

substituent      molecule       product          reaction enthalpy (kJ/mol)
fluoro           OC(S)CF        FC=CS + O        41
methoxycarbonyl  COC(=O)CC(O)S  COC(=O)C=CS + O  33
cyano            N#CCC(O)S      N#CC=CS + O      33
amino            NCC(O)S        NC=CS + O        24
ethynyl          C#CCC(O)S      C#CC=CS + O      27
H                CC(O)S         C=CS + O         54
methoxy          COCC(O)S       COC=CS + O       34
vinyl            C=CCC(O)S      C=CC=CS + O      29
bromo            OC(S)CBr       SC=CBr + O       45